One bond to hydrogen stretched or pressed, computed positions (bohr) and forces (hartree/bohr, ±0.00018). Atoms in the order of the SMILES, hydrogens last

molecule                                 bond    relaxed length (bohr)  length (bohr)  force on H, away from its neighbour (hartree/bohr)  energy above the relaxed shape (hartree)
CC(=O)[C@@H](Cc1ccc(C(F)(F)F)cc1)C(=O)O  C5–H24  2.058                  1.809          0.1246                                              0.0135
CC(C)C[C@@H](O)[C@H](O)[S@@](C)=O        C7–H23  2.061                  1.897          0.0714                                              0.0054
CC(=O)C[C@@H]1CC[C@H]1[N+](=O)[O-]       C4–H16  2.068                  1.820          0.1210                                              0.0132

CC(=O)[C@@H](Cc1ccc(C(F)(F)F)cc1)C(=O)O

C1: at (-1.687, -4.575, -2.539); force (-0.0006, -0.0001, -0.0002)
C2: at (-2.771, -3.316, -0.245); force (0.0007, -0.0005, 0.0003)
O3: at (-4.870, -2.421, -0.178); force (-0.0001, -0.0001, -0.0001)
C4: at (-1.054, -3.142, 2.094); force (-0.0016, -0.0003, -0.0021)
C5: at (-1.085, -0.480, 3.212); force (-0.0601, 0.0013, -0.1024)
C6: at (0.075, 1.387, 1.409); force (-0.0008, 0.0000, -0.0017)
C7: at (-1.415, 2.717, -0.312); force (0.0000, 0.0005, -0.0002)
C8: at (-0.322, 4.359, -2.044); force (0.0000, 0.0000, 0.0002)
C9: at (2.285, 4.682, -2.068); force (0.0000, -0.0002, -0.0001)
C10: at (3.461, 6.508, -3.885); force (0.0001, 0.0004, -0.0001)
F11: at (3.579, 8.850, -2.920); force (-0.0001, -0.0002, 0.0000)
F12: at (5.826, 5.850, -4.488); force (0.0001, 0.0000, 0.0000)
F13: at (2.152, 6.674, -6.041); force (-0.0001, 0.0000, 0.0001)
C14: at (3.798, 3.383, -0.357); force (-0.0003, -0.0001, 0.0005)
C15: at (2.688, 1.745, 1.367); force (-0.0004, 0.0002, -0.0001)
C16: at (-1.924, -5.076, 4.011); force (0.0004, -0.0003, -0.0011)
O17: at (-2.442, -4.659, 6.176); force (-0.0002, 0.0005, 0.0008)
O18: at (-2.036, -7.406, 2.974); force (0.0000, 0.0002, 0.0005)
H19: at (-3.117, -4.745, -4.000); force (0.0003, 0.0002, 0.0001)
H20: at (-0.943, -6.427, -2.034); force (0.0000, 0.0000, 0.0001)
H21: at (-0.109, -3.436, -3.224); force (0.0001, 0.0000, -0.0001)
H22: at (0.863, -3.673, 1.541); force (0.0000, 0.0000, 0.0001)
H23: at (-3.035, 0.024, 3.626); force (-0.0010, -0.0001, -0.0017)
H24: at (-0.177, -0.500, 4.777); force (0.0629, -0.0012, 0.1076)
H25: at (-3.442, 2.451, -0.300); force (0.0002, -0.0001, 0.0000)
H26: at (-1.489, 5.376, -3.375); force (0.0000, 0.0000, 0.0000)
H27: at (5.821, 3.648, -0.378); force (0.0002, -0.0001, 0.0000)
H28: at (3.866, 0.739, 2.702); force (0.0002, -0.0002, 0.0000)
H29: at (-2.618, -8.533, 4.288); force (0.0000, 0.0001, -0.0002)

CC(C)C[C@@H](O)[C@H](O)[S@@](C)=O

C1: at (0.294, 0.439, -4.060); force (0.0001, 0.0000, -0.0002)
C2: at (-2.055, 0.787, -2.427); force (0.0000, 0.0000, -0.0002)
C3: at (-4.091, 2.199, -3.896); force (-0.0001, 0.0000, 0.0005)
C4: at (-1.490, 2.200, 0.024); force (0.0004, 0.0002, 0.0002)
C5: at (0.516, 1.044, 1.723); force (0.0002, 0.0000, 0.0013)
O6: at (0.677, 2.592, 3.906); force (0.0000, 0.0004, -0.0002)
C7: at (-0.182, -1.633, 2.588); force (0.0164, 0.0418, 0.0507)
O8: at (-2.197, -1.567, 4.285); force (-0.0004, 0.0007, 0.0010)
S9: at (2.537, -3.136, 4.173); force (0.0007, 0.0004, 0.0008)
C10: at (4.294, -3.910, 1.372); force (-0.0009, 0.0002, -0.0004)
O11: at (3.976, -1.065, 5.454); force (0.0003, 0.0000, 0.0001)
H12: at (1.164, 2.265, -4.464); force (0.0001, 0.0001, 0.0000)
H13: at (1.713, -0.747, -3.152); force (0.0000, 0.0000, 0.0000)
H14: at (-0.192, -0.440, -5.858); force (0.0000, 0.0000, 0.0002)
H15: at (-2.809, -1.079, -1.956); force (-0.0002, -0.0004, 0.0001)
H16: at (-5.791, 2.441, -2.759); force (0.0001, 0.0000, -0.0003)
H17: at (-4.602, 1.187, -5.615); force (0.0000, 0.0000, 0.0000)
H18: at (-3.418, 4.072, -4.437); force (0.0001, 0.0001, 0.0000)
H19: at (-3.222, 2.382, 1.128); force (-0.0003, 0.0000, 0.0001)
H20: at (-0.860, 4.117, -0.422); force (-0.0002, -0.0001, 0.0000)
H21: at (2.337, 1.006, 0.751); force (0.0001, 0.0002, -0.0001)
H22: at (2.106, 1.950, 4.862); force (0.0000, -0.0001, -0.0001)
H23: at (-0.635, -2.781, 1.147); force (-0.0171, -0.0431, -0.0543)
H24: at (-2.008, 0.006, 5.198); force (0.0000, -0.0001, 0.0003)
H25: at (4.681, -2.208, 0.286); force (0.0001, -0.0001, 0.0000)
H26: at (3.236, -5.282, 0.261); force (0.0000, 0.0001, 0.0002)
H27: at (6.058, -4.741, 2.012); force (0.0004, -0.0002, 0.0002)

CC(=O)C[C@@H]1CC[C@H]1[N+](=O)[O-]

C1: at (-1.794, -2.992, 5.146); force (0.0002, 0.0001, 0.0000)
C2: at (-1.539, -1.379, 2.814); force (-0.0013, -0.0008, -0.0022)
O3: at (-3.369, -0.465, 1.779); force (-0.0005, -0.0001, 0.0003)
C4: at (1.127, -0.999, 1.852); force (-0.0633, -0.0385, -0.0871)
C5: at (1.427, 0.742, -0.394); force (-0.0010, -0.0009, -0.0019)
C6: at (0.383, 3.480, -0.395); force (0.0001, -0.0002, 0.0003)
C7: at (-0.237, 3.160, -3.238); force (-0.0002, 0.0004, -0.0009)
C8: at (-0.112, 0.305, -2.811); force (0.0004, 0.0002, 0.0002)
N9: at (1.126, -1.267, -4.784); force (-0.0002, 0.0002, 0.0005)
O10: at (2.237, -3.161, -4.052); force (0.0000, -0.0001, -0.0002)
O11: at (0.935, -0.602, -6.981); force (0.0001, 0.0000, -0.0004)
H12: at (-0.925, -4.832, 4.831); force (0.0000, 0.0000, -0.0001)
H13: at (-3.775, -3.222, 5.622); force (-0.0001, 0.0001, 0.0001)
H14: at (-0.796, -2.110, 6.718); force (0.0001, 0.0001, 0.0002)
H15: at (1.879, -2.868, 1.382); force (-0.0015, -0.0004, -0.0016)
H16: at (2.136, -0.406, 3.246); force (0.0672, 0.0398, 0.0924)
H17: at (3.421, 0.790, -0.923); force (-0.0001, 0.0001, 0.0001)
H18: at (-1.325, 3.637, 0.729); force (-0.0001, 0.0001, 0.0001)
H19: at (1.704, 4.967, 0.112); force (0.0000, 0.0000, -0.0001)
H20: at (-2.006, 3.923, -3.941); force (0.0004, -0.0001, 0.0002)
H21: at (1.310, 3.781, -4.443); force (-0.0003, -0.0001, 0.0002)
H22: at (-1.941, -0.556, -2.462); force (0.0000, 0.0000, 0.0000)